## Calculated conformers (isolated molecules, atoms numbered as in the SMILES, hydrogens last, machine-learned potential, ±0.4 kJ/mol)

### CS(=O)(=O)C[C@H]1CN[C@@H]2CCN(C(N)=O)CO[C@H]12

conformer	shape	relative energy (kJ/mol)
1	C1-S2-C5-C6 173°; S2-C5-C6-C7 68°; C11-N12-C13-N14 -21°; N12-C13-N14-H33 -32°	0.0
2	C1-S2-C5-C6 71°; S2-C5-C6-C7 75°; C11-N12-C13-N14 -176°; N12-C13-N14-H33 -34°	1.2
3	C1-S2-C5-C6 -51°; S2-C5-C6-C7 -173°; C11-N12-C13-N14 -21°; N12-C13-N14-H33 -33°	1.8
4	C1-S2-C5-C6 174°; S2-C5-C6-C7 70°; C11-N12-C13-N14 180°; N12-C13-N14-H33 169°	3.2
5	C1-S2-C5-C6 -162°; S2-C5-C6-C7 -49°; C11-N12-C13-N14 171°; N12-C13-N14-H33 165°	7.1

### CS(=O)(=O)C[C@H]1CN[C@@H]2CCN(C(N)=O)CO[C@@H]12

conformer	shape	relative energy (kJ/mol)
1	C1-S2-C5-C6 175°; S2-C5-C6-C7 159°; C11-N12-C13-N14 -163°; N12-C13-N14-H33 38°; hydrogen bond N14-H···O3 2.28 Å	0.0
2	C1-S2-C5-C6 -79°; S2-C5-C6-C7 165°; C11-N12-C13-N14 -164°; N12-C13-N14-H33 38°; hydrogen bond N14-H···O3 2.30 Å	2.2
3	C1-S2-C5-C6 66°; S2-C5-C6-C7 148°; C11-N12-C13-N14 -168°; N12-C13-N14-H33 34°	8.9
4	C1-S2-C5-C6 68°; S2-C5-C6-C7 69°; C11-N12-C13-N14 -167°; N12-C13-N14-H33 35°	10.0
5	C1-S2-C5-C6 -84°; S2-C5-C6-C7 70°; C11-N12-C13-N14 164°; N12-C13-N14-H33 -172°	11.6

### CS(=O)(=O)CCC(=O)c1ccccc1

conformer	shape	relative energy (kJ/mol)
1	C1-S2-C5-C6 -180°; S2-C5-C6-C7 -180°; C5-C6-C7-O8 0°; C6-C7-C9-C10 -180°	0.0
2	C1-S2-C5-C6 -78°; S2-C5-C6-C7 87°; C5-C6-C7-O8 4°; C6-C7-C9-C10 180°	0.9
3	C1-S2-C5-C6 93°; S2-C5-C6-C7 -73°; C5-C6-C7-O8 -33°; C6-C7-C9-C10 -31°	4.3
4	C1-S2-C5-C6 -72°; S2-C5-C6-C7 -178°; C5-C6-C7-O8 -2°; C6-C7-C9-C10 -3°	5.3
5	C1-S2-C5-C6 -65°; S2-C5-C6-C7 -162°; C5-C6-C7-O8 -102°; C6-C7-C9-C10 -175°	7.8

### CS(=O)(=O)CC[C@H]1C[C@H](B(O)O)CCCN1

conformer	shape	relative energy (kJ/mol)
1	C1-S2-C5-C6 -173°; S2-C5-C6-C7 -73°; C5-C6-C7-C8 -178°; C8-C9-B10-O11 8°; C9-B10-O11-H28 -179°	0.0
2	C1-S2-C5-C6 64°; S2-C5-C6-C7 168°; C5-C6-C7-C8 59°; C8-C9-B10-O11 34°; C9-B10-O11-H28 177°	1.5
3	C1-S2-C5-C6 -67°; S2-C5-C6-C7 -177°; C5-C6-C7-C8 176°; C8-C9-B10-O11 -177°; C9-B10-O11-H28 -178°	3.0
4	C1-S2-C5-C6 -70°; S2-C5-C6-C7 -84°; C5-C6-C7-C8 163°; C8-C9-B10-O11 -120°; C9-B10-O11-H28 174°	6.8
5	C1-S2-C5-C6 -62°; S2-C5-C6-C7 -167°; C5-C6-C7-C8 76°; C8-C9-B10-O11 4°; C9-B10-O11-H28 178°	10.9

### CS(=O)(=O)CC[C@H]1C[C@@H](B(O)O)CCCN1

conformer	shape	relative energy (kJ/mol)
1	C1-S2-C5-C6 -179°; S2-C5-C6-C7 171°; C5-C6-C7-C8 61°; C8-C9-B10-O11 115°; C9-B10-O11-H28 1°	0.0
2	C1-S2-C5-C6 180°; S2-C5-C6-C7 176°; C5-C6-C7-C8 70°; C8-C9-B10-O11 -36°; C9-B10-O11-H28 -177°	2.5
3	C1-S2-C5-C6 69°; S2-C5-C6-C7 180°; C5-C6-C7-C8 -60°; C8-C9-B10-O11 -76°; C9-B10-O11-H28 -3°	5.3
4	C1-S2-C5-C6 -64°; S2-C5-C6-C7 -162°; C5-C6-C7-C8 -60°; C8-C9-B10-O11 99°; C9-B10-O11-H28 -178°	8.3
5	C1-S2-C5-C6 67°; S2-C5-C6-C7 170°; C5-C6-C7-C8 174°; C8-C9-B10-O11 -179°; C9-B10-O11-H28 -180°	13.8

### CS(=O)(=O)CCOC1(/C=C/n2ccnn2)CC1

conformer	shape	relative energy (kJ/mol)
1	C1-S2-C5-C6 79°; S2-C5-C6-O7 -72°; C5-C6-O7-C8 145°; C6-O7-C8-C9 -77°; O7-C8-C9-C10 -116°	0.0
2	C1-S2-C5-C6 -85°; S2-C5-C6-O7 65°; C5-C6-O7-C8 -161°; C6-O7-C8-C9 -79°; O7-C8-C9-C10 -10°	0.1
3	C1-S2-C5-C6 -172°; S2-C5-C6-O7 -84°; C5-C6-O7-C8 169°; C6-O7-C8-C9 -80°; O7-C8-C9-C10 -12°	2.6
4	C1-S2-C5-C6 84°; S2-C5-C6-O7 -66°; C5-C6-O7-C8 165°; C6-O7-C8-C9 71°; O7-C8-C9-C10 -123°	3.5
5	C1-S2-C5-C6 65°; S2-C5-C6-O7 162°; C5-C6-O7-C8 -173°; C6-O7-C8-C9 77°; O7-C8-C9-C10 7°	11.5